Reaction enthalpies from bond strengths (computed, gas phase, 298.15 K, bond dissociation enthalpies in kJ/mol, ±2 kJ/mol):

O=[N+]([O-])CCCCCCO + C (methane) → CCO (ethanol) + CCCCC[N+](=O)[O-]; broken C-C in O=[N+]([O-])CCCCCCO 363, C-H in C (methane) 438; formed C-C in CCO (ethanol) 364, C-H in CCCCC[N+](=O)[O-] 427; ΔH 801 - 791 = 10 kJ/mol

C#CCCCCOC + F (hydrogen fluoride) → C#CCCCF + COC (dimethyl ether); broken C-C in C#CCCCCOC 364, F-H in F (hydrogen fluoride) 570; formed C-F in C#CCCCF 475, C-H in COC (dimethyl ether) 402; ΔH 934 - 877 = 57 kJ/mol

O=c1cc(Oc2ccccc2)oc2ccccc12 + [H][H] (hydrogen) → O=c1ccoc2ccccc12 + Oc1ccccc1 (phenol); broken C-O in O=c1cc(Oc2ccccc2)oc2ccccc12 356, H-H in [H][H] (hydrogen) 435; formed C-H in O=c1ccoc2ccccc12 471, O-H in Oc1ccccc1 (phenol) 367; ΔH 791 - 838 = -47 kJ/mol